Deprotonation enthalpies (calculated, isolated molecules, 298.15 K, machine-learned potential, ±2 kJ/mol)

c1cc2c([nH]1)OCCC2

ion formed: atom; deprotonation enthalpy (kJ/mol)
c1cc2c([n-]1)OCCC2: N; 1490.1

COc1ccc(CC(C)OC(=O)CCF)cc1

COc1ccc(CC(C)OC(=O)[CH-]CF)cc1: C; 1499.3

C=COC(=O)CC1CCC1

C=COC(=O)[CH-]C1CCC1: C; 1504.5

NCN=CCC(N)=O

NCN=C[CH-]C(N)=O: C; 1448.7
[NH-]C(=O)CC=NCN: N; 1476.3

N#CCOC(=O)Cc1ccccc1

N#CCOC(=O)[CH-]c1ccccc1: C; 1427.9
N#C[CH-]OC(=O)Cc1ccccc1: C; 1515.0